Computed tautomers (gas phase, 298.15 K, ±0.02 eV):

tautomer A: tautomer B; ΔH (A to B) (eV); ΔG (A to B) (eV); B at equilibrium (%)
- CC(=O)Oc1ccccc1F: C=C(O)Oc1ccccc1F; 1.091; 1.111; <1